Reaction enthalpies from bond strengths, computed (isolated molecules, 298.15 K, bond dissociation enthalpies in kJ/mol, machine-learned potential, ±2 kJ/mol)

CCc1cccc(C(=O)NCN)c1 + C -> CCNC(=O)c1cccc(CC)c1 + N; broken C-N in CCc1cccc(C(=O)NCN)c1 345.7, C-H in C 438.0; formed C-C in CCNC(=O)c1cccc(CC)c1 348.2, N-H in N 448.6; ΔH 783.7 - 796.8 = -13.1 kJ/mol

CCc1cccc(C(=O)NCO)c1 + F -> CCc1cccc(F)c1 + O=CNCO; broken C-C in CCc1cccc(C(=O)NCO)c1 430.6, F-H in F 570.3; formed C-F in CCc1cccc(F)c1 529.6, C-H in O=CNCO 398.1; ΔH 1000.9 - 927.7 = 73.2 kJ/mol

CCc1cccc(C(=O)NCc2ccccc2)c1 + C -> CC(=O)NCc1ccccc1 + CCc1ccccc1; broken C-C in CCc1cccc(C(=O)NCc2ccccc2)c1 424.7, C-H in C 438.0; formed C-C in CC(=O)NCc1ccccc1 370.2, C-H in CCc1ccccc1 470.4; ΔH 862.7 - 840.6 = 22.1 kJ/mol